Bonds broken and formed, computed (isolated molecules, 298.15 K, bond dissociation enthalpies in kJ/mol, ±3 kJ/mol)

CN(C)CC=Cc1cccc(C=O)c1 + chloromethane (CCl) → acetaldehyde (CC=O) + CN(C)CC=Cc1cccc(Cl)c1; broken C-C in CN(C)CC=Cc1cccc(C=O)c1 414.5, C-Cl in chloromethane (CCl) 349.7; formed C-C in acetaldehyde (CC=O) 353.0, C-Cl in CN(C)CC=Cc1cccc(Cl)c1 405.3; ΔH 764.2 - 758.3 = 5.9 kJ/mol

CN(C)CC=Cc1cccc(CN)c1 + chlorine (ClCl) → NCCl + CN(C)CC=Cc1cccc(Cl)c1; broken C-C in CN(C)CC=Cc1cccc(CN)c1 397.6, Cl-Cl in chlorine (ClCl) 242.0; formed C-Cl in NCCl 342.8, C-Cl in CN(C)CC=Cc1cccc(Cl)c1 405.3; ΔH 639.6 - 748.1 = -108.5 kJ/mol

CN(C)CC=Cc1cccc(Cl)c1 + hydrogen peroxide (OO) → Oc1cccc(Cl)c1 + CN(C)CC=CO; broken C-C in CN(C)CC=Cc1cccc(Cl)c1 490.4, O-O in hydrogen peroxide (OO) 209.5; formed C-O in Oc1cccc(Cl)c1 466.3, C-O in CN(C)CC=CO 479.6; ΔH 699.9 - 945.9 = -246.0 kJ/mol

CN(C)CC=Cc1cccc(F)c1 + hydrogen fluoride (F) → CN(C)CC=CF + fluorobenzene (Fc1ccccc1); broken C-C in CN(C)CC=Cc1cccc(F)c1 490.2, F-H in hydrogen fluoride (F) 570.3; formed C-F in CN(C)CC=CF 518.7, C-H in fluorobenzene (Fc1ccccc1) 472.6; ΔH 1060.5 - 991.3 = 69.2 kJ/mol

CN(C)CC=Cc1cccc(O)c1 + hydrogen fluoride (F) → Oc1cccc(F)c1 + C=CCN(C)C; broken C-C in CN(C)CC=Cc1cccc(O)c1 489.8, F-H in hydrogen fluoride (F) 570.3; formed C-F in Oc1cccc(F)c1 528.8, C-H in C=CCN(C)C 465.3; ΔH 1060.1 - 994.1 = 66.0 kJ/mol